Conformers, computed (gas phase, atoms numbered as in the SMILES, hydrogens last, ±0.4 kJ/mol):

**COC[Si@](C)(c1nnsc1C)[C@@H](S)OC**

conformer: shape, energy above the lowest (kJ/mol)
1: C1-O2-C3-Si4 171°; O2-C3-Si4-C5 43°; C3-Si4-C6-N7 -20°; C3-Si4-C12-S13 52°; Si4-C12-S13-H28 42°, 0.0
2: C1-O2-C3-Si4 178°; O2-C3-Si4-C5 61°; C3-Si4-C6-N7 -98°; C3-Si4-C12-S13 -172°; Si4-C12-S13-H28 54°, 1.6
3: C1-O2-C3-Si4 -175°; O2-C3-Si4-C5 -57°; C3-Si4-C6-N7 -101°; C3-Si4-C12-S13 57°; Si4-C12-S13-H28 55°, 5.1
4: C1-O2-C3-Si4 -172°; O2-C3-Si4-C5 -162°; C3-Si4-C6-N7 10°; C3-Si4-C12-S13 -35°; Si4-C12-S13-H28 50°, 6.5
5: C1-O2-C3-Si4 175°; O2-C3-Si4-C5 -64°; C3-Si4-C6-N7 17°; C3-Si4-C12-S13 -54°; Si4-C12-S13-H28 36°, 8.3

**CC(=O)C[C@H]1CCC=C1C=O**

1: C1-C2-C4-C5 -178°; C2-C4-C5-C6 67°; C8-C9-C10-O11 -173°, 0.0
2: C1-C2-C4-C5 -169°; C2-C4-C5-C6 -59°; C8-C9-C10-O11 178°, 1.3
3: C1-C2-C4-C5 87°; C2-C4-C5-C6 71°; C8-C9-C10-O11 177°, 2.1
4: C1-C2-C4-C5 -112°; C2-C4-C5-C6 -64°; C8-C9-C10-O11 175°, 2.9
5: C1-C2-C4-C5 -78°; C2-C4-C5-C6 -170°; C8-C9-C10-O11 -174°, 5.3

**COC(=O)[C@H]1C[C@H]1Cl**

1: C1-O2-C3-O4 -1°; O2-C3-C5-C6 171°, 0.0
2: C1-O2-C3-O4 -171°; O2-C3-C5-C6 -166°, 31.2

**CC(=O)[C@]1(C[C@H](S)n2ccnn2)CCON1**

1: C1-C2-C4-C5 -121°; C2-C4-C5-C6 58°; C4-C5-C6-S7 -170°; C5-C6-S7-H23 -61°; C5-C6-N8-C9 -137°, 0.0
2: C1-C2-C4-C5 -154°; C2-C4-C5-C6 51°; C4-C5-C6-S7 -179°; C5-C6-S7-H23 -41°; C5-C6-N8-C9 79°, 8.1
3: C1-C2-C4-C5 59°; C2-C4-C5-C6 70°; C4-C5-C6-S7 -73°; C5-C6-S7-H23 -68°; C5-C6-N8-C9 -131°; hydrogen bond N16-H···O3 2.07 Å, 11.5
4: C1-C2-C4-C5 -131°; C2-C4-C5-C6 75°; C4-C5-C6-S7 -66°; C5-C6-S7-H23 -49°; C5-C6-N8-C9 -148°, 12.0
5: C1-C2-C4-C5 41°; C2-C4-C5-C6 168°; C4-C5-C6-S7 -93°; C5-C6-S7-H23 60°; C5-C6-N8-C9 -162°; hydrogen bond N16-H···O3 2.08 Å, 12.3

**CC(=O)c1cocc1C(C)=O**

1: C1-C2-C4-C5 -15°; C7-C8-C9-C10 152°, 0.0
2: C1-C2-C4-C5 -37°; C7-C8-C9-C10 -37°, 9.1
3: C1-C2-C4-C5 -145°; C7-C8-C9-C10 -145°, 14.2

**CCO[C@H]1CN[C@H]2C[C@H]3CNCC[C@@]321**

1: C1-C2-O3-C4 178°; C2-O3-C4-C5 83°; C8 on C9 equatorial; C4 on C14 axial; C7 on C14 equatorial, 0.0
2: C1-C2-O3-C4 177°; C2-O3-C4-C5 71°; C8 on C9 equatorial; C4 on C14 axial; C7 on C14 equatorial, 0.5
3: C1-C2-O3-C4 83°; C2-O3-C4-C5 86°; C8 on C9 equatorial; C4 on C14 axial; C7 on C14 equatorial, 4.3
4: C1-C2-O3-C4 80°; C2-O3-C4-C5 72°; C8 on C9 equatorial; C4 on C14 axial; C7 on C14 equatorial, 6.5
5: C1-C2-O3-C4 -71°; C2-O3-C4-C5 109°; C8 on C9 equatorial; C4 on C14 axial; C7 on C14 equatorial, 6.7